Bond lengths and angles, computed (gas phase, atoms numbered as in the SMILES, hydrogens last)

**NS(=O)(=O)[C@H]1CC[C@@H](Cc2cccc(/C=C\c3cnnnc3)c2)O1**

bond,length (Å)
N1-S2,1.609
S2=O3,1.429
S2=O4,1.428
S2-C5,1.792
C5-C6,1.519
C6-C7,1.526
C7-C8,1.540
C8-C9,1.528
C9-C10,1.506
C10:C11,1.397
C11:C12,1.389
C12:C13,1.388
C13:C14,1.397
C14-C15,1.470
C15=C16,1.344
C16-C17,1.465
C17:C18,1.391
C18:N19,1.331
N19:N20,1.327
N20:N21,1.316
N21:C22,1.337
C14:C23,1.398
C8-O24,1.439
O24-C5,1.407
C23:C10,1.391
C22:C17,1.386

angle,value (degrees)
N1-S2-O3,107.3
N1-S2-O4,107.7
N1-S2-C5,107.6
O3-S2-O4,121.5
O3-S2-C5,107.7
O4-S2-C5,104.4
S2-C5-C6,111.7
S2-C5-O24,110.3
C6-C5-O24,106.1
C5-C6-C7,100.5
C6-C7-C8,104.1
C7-C8-C9,116.5
C7-C8-O24,106.1
C9-C8-O24,109.6

**NS(=O)(=O)[C@H]1CC[C@H](/N=C/c2ccccn2)S1**

bond,length (Å)
N1-S2,1.641
S2=O3,1.429
S2=O4,1.430
S2-C5,1.791
C5-C6,1.530
C6-C7,1.523
C7-C8,1.523
C8-N9,1.449
N9=C10,1.272
C10-C11,1.473
C11:C12,1.395
C12:C13,1.385
C13:C14,1.391
C14:C15,1.389
C15:N16,1.334
C8-S17,1.827
S17-C5,1.810
N16:C11,1.338

angle,value (degrees)
N1-S2-O3,109.6
N1-S2-O4,106.7
N1-S2-C5,102.2
O3-S2-O4,120.9
O3-S2-C5,108.8
O4-S2-C5,107.0
S2-C5-C6,110.4
S2-C5-S17,111.6
C6-C5-S17,107.2
C5-C6-C7,107.0
C6-C7-C8,106.6
C7-C8-N9,110.3
C7-C8-S17,105.4
N9-C8-S17,109.1

**NS(=O)(=O)[C@H]1CC[C@H](/N=N/[C@H]2CO2)S[C@@H]1NC(=O)c1ccc[nH]1**

bond,length (Å)
N1-S2,1.640
S2=O3,1.430
S2=O4,1.429
S2-C5,1.790
C5-C6,1.529
C6-C7,1.527
C7-C8,1.523
C8-N9,1.473
N9=N10,1.242
N10-C11,1.437
C11-C12,1.461
C12-O13,1.429
C8-S14,1.807
S14-C15,1.805
C15-N16,1.449
N16-C17,1.354
C17=O18,1.229
C17-C19,1.466
C19:C20,1.382
C20:C21,1.414
C21:C22,1.380
C22:N23,1.359
C15-C5,1.535
N23:C19,1.365
O13-C11,1.408

angle,value (degrees)
N1-S2-O3,109.5
N1-S2-O4,106.5
N1-S2-C5,102.3
O3-S2-O4,120.7
O3-S2-C5,105.3
O4-S2-C5,111.0
S2-C5-C6,110.5
S2-C5-C15,115.1
C6-C5-C15,113.2
C5-C6-C7,114.4
C6-C7-C8,114.2
C7-C8-N9,109.8
C7-C8-S14,113.5
N9-C8-S14,108.4

**NS(=O)(=O)[C@H]1CC[C@H](/N=N/[C@@H]2CO2)S[C@@H]1NC(=O)c1ccc[nH]1**

bond,length (Å)
N1-S2,1.634
S2=O3,1.430
S2=O4,1.430
S2-C5,1.799
C5-C6,1.527
C6-C7,1.522
C7-C8,1.515
C8-N9,1.464
N9=N10,1.242
N10-C11,1.437
C11-C12,1.461
C12-O13,1.428
C8-S14,1.818
S14-C15,1.827
C15-N16,1.437
N16-C17,1.358
C17=O18,1.231
C17-C19,1.458
C19:C20,1.383
C20:C21,1.412
C21:C22,1.380
C22:N23,1.357
C15-C5,1.534
N23:C19,1.365
O13-C11,1.409

angle,value (degrees)
N1-S2-O3,111.5
N1-S2-O4,106.5
N1-S2-C5,101.8
O3-S2-O4,120.0
O3-S2-C5,107.2
O4-S2-C5,108.3
S2-C5-C6,109.4
S2-C5-C15,111.8
C6-C5-C15,112.1
C5-C6-C7,112.8
C6-C7-C8,112.0
C7-C8-N9,109.2
C7-C8-S14,111.9
N9-C8-S14,104.4